Electron affinities of radicals, calculated (isolated molecules, 298.15 K, from a machine-learned potential, ±1.9 kJ/mol)

radical	anion	electron affinity (kJ/mol)
[NH]C1(C=NO)CC1	[NH-]C1(C=NO)CC1	105.5
[NH]C1(CCO)CCC1	[NH-]C1(CCO)CCC1	162.5
NC1(C=N[O])CC1	NC1(C=N[O-])CC1	163.3
[NH]C1(C(F)F)CCCO1	[NH-]C1(C(F)F)CCCO1	171.2
NC1(CC[O])CCC1	NC1(CC[O-])CCC1	212.4
NC1(CC[O])CC2(S)CCCC2S1	NC1(CC[O-])CC2(S)CCCC2S1	237.6
NC1(CCO)CC2([S])CCCC2S1	NC1(CCO)CC2([S-])CCCC2S1	255.1
NC1(B([O])O)CCC1	NC1(B([O-])O)CCC1	257.0